Conformers (calculated, gas phase, atoms numbered as in the SMILES, hydrogens last, machine-learned potential, ±0.4 kJ/mol)

**O=C(Nc1cccnn1)N[C@H]1CCC[C@H](B(O)O)C1**

conformer: shape | relative energy (kJ/mol)
1: O1-C2-N3-C4 179°; C2-N3-C4-C5 179°; O1-C2-N10-C11 -2°; C2-N10-C11-C12 161°; C14-C15-B16-O17 47°; N10 on C11 equatorial; B16 on C15 axial; hydrogen bond N10-H···N9 1.94 Å; hydrogen bond O18-H···O1 2.06 Å | 0.0
2: O1-C2-N3-C4 2°; C2-N3-C4-C5 -9°; O1-C2-N10-C11 9°; C2-N10-C11-C12 159°; C14-C15-B16-O17 -12° | 48.6
3: O1-C2-N3-C4 -2°; C2-N3-C4-C5 7°; O1-C2-N10-C11 -10°; C2-N10-C11-C12 162°; C14-C15-B16-O17 14° | 49.5
4: O1-C2-N3-C4 -2°; C2-N3-C4-C5 2°; O1-C2-N10-C11 8°; C2-N10-C11-C12 72°; C14-C15-B16-O17 -171° | 51.0
5: O1-C2-N3-C4 4°; C2-N3-C4-C5 -13°; O1-C2-N10-C11 10°; C2-N10-C11-C12 73°; C14-C15-B16-O17 93° | 63.3

**O=C(Nc1cccnn1)N[C@H]1CCC[C@@H](B(O)O)C1**

1: O1-C2-N3-C4 -177°; C2-N3-C4-C5 177°; O1-C2-N10-C11 3°; C2-N10-C11-C12 78°; C14-C15-B16-O17 145°; N10 on C11 equatorial; B16 on C15 equatorial; hydrogen bond N10-H···N9 1.93 Å | 0.0
2: O1-C2-N3-C4 0°; C2-N3-C4-C5 5°; O1-C2-N10-C11 -8°; C2-N10-C11-C12 161°; C14-C15-B16-O17 177° | 33.2
3: O1-C2-N3-C4 0°; C2-N3-C4-C5 7°; O1-C2-N10-C11 -11°; C2-N10-C11-C12 160°; C14-C15-B16-O17 142° | 34.5
4: O1-C2-N3-C4 -2°; C2-N3-C4-C5 8°; O1-C2-N10-C11 -10°; C2-N10-C11-C12 161°; C14-C15-B16-O17 -144° | 35.6
5: O1-C2-N3-C4 0°; C2-N3-C4-C5 4°; O1-C2-N10-C11 -9°; C2-N10-C11-C12 164°; C14-C15-B16-O17 -122° | 36.7

**O=C(Nc1cccnn1)NC1CCCCC1**

1: O1-C2-N3-C4 -177°; C2-N3-C4-C5 177°; O1-C2-N10-C11 0°; C2-N10-C11-C12 -78°; N10 on C11 equatorial; hydrogen bond N10-H···N9 1.92 Å | 0.0
2: O1-C2-N3-C4 -179°; C2-N3-C4-C5 179°; O1-C2-N10-C11 0°; C2-N10-C11-C12 -63°; N10 on C11 equatorial; hydrogen bond N10-H···N9 1.90 Å | 6.2
3: O1-C2-N3-C4 -1°; C2-N3-C4-C5 9°; O1-C2-N10-C11 -9°; C2-N10-C11-C12 162°; N10 on C11 equatorial | 8.2
4: O1-C2-N3-C4 1°; C2-N3-C4-C5 -2°; O1-C2-N10-C11 165°; C2-N10-C11-C12 168°; N10 on C11 equatorial | 12.4
5: O1-C2-N3-C4 0°; C2-N3-C4-C5 -1°; O1-C2-N10-C11 -179°; C2-N10-C11-C12 -66°; N10 on C11 equatorial | 24.0

**O=C(Nc1cccnn1)NC1CCNCC1**

1: O1-C2-N3-C4 176°; C2-N3-C4-C5 -177°; O1-C2-N10-C11 -4°; C2-N10-C11-C12 -81°; N10 on C11 equatorial; hydrogen bond N10-H···N9 1.92 Å | 0.0
2: O1-C2-N3-C4 175°; C2-N3-C4-C5 -178°; O1-C2-N10-C11 -4°; C2-N10-C11-C12 -82°; N10 on C11 axial; hydrogen bond N10-H···N9 1.91 Å | 1.6
3: O1-C2-N3-C4 177°; C2-N3-C4-C5 -178°; O1-C2-N10-C11 -3°; C2-N10-C11-C12 -77°; N10 on C11 axial; hydrogen bond N10-H···N9 1.91 Å | 5.4
4: O1-C2-N3-C4 -1°; C2-N3-C4-C5 10°; O1-C2-N10-C11 -9°; C2-N10-C11-C12 -75°; N10 on C11 equatorial | 7.8
5: O1-C2-N3-C4 -1°; C2-N3-C4-C5 8°; O1-C2-N10-C11 -10°; C2-N10-C11-C12 -74°; N10 on C11 equatorial | 11.6

**O=C(Nc1cccnn1)c1ccccc1**

1: O1-C2-N3-C4 -1°; C2-N3-C4-C5 -9°; O1-C2-C10-C11 154° | 0.0
2: O1-C2-N3-C4 -159°; C2-N3-C4-C5 20°; O1-C2-C10-C11 40° | 24.7

**O=C(Nc1cccnn1)c1ccccc1C(F)F**

1: O1-C2-N3-C4 1°; C2-N3-C4-C5 -5°; O1-C2-C10-C11 135°; C14-C15-C16-F17 1° | 0.0
2: O1-C2-N3-C4 -2°; C2-N3-C4-C5 -3°; O1-C2-C10-C11 141°; C14-C15-C16-F17 -76° | 3.9
3: O1-C2-N3-C4 0°; C2-N3-C4-C5 -8°; O1-C2-C10-C11 -41°; C14-C15-C16-F17 -94° | 5.5
4: O1-C2-N3-C4 4°; C2-N3-C4-C5 2°; O1-C2-C10-C11 45°; C14-C15-C16-F17 -136° | 8.3
5: O1-C2-N3-C4 2°; C2-N3-C4-C5 -1°; O1-C2-C10-C11 119°; C14-C15-C16-F17 138° | 15.4